Relaxed molecules: computed positions (Å); atoms in the order of the SMILES, hydrogens last

atom x y z
C1 1.554 -0.539 -1.278
C2 0.272 -0.864 -1.485
C3 -0.119 -2.114 -2.219
C4 -0.843 -0.005 -1.057
C5 -0.972 0.634 0.115
C6 -0.026 0.564 1.241
C7 0.483 1.847 1.878
C8 -0.442 0.958 2.632
Cl9 -2.076 1.504 2.960
H10 1.828 0.389 -0.795
H11 2.352 -1.185 -1.614
H12 -0.728 -2.761 -1.587
H13 0.757 -2.671 -2.548
H14 -0.721 -1.868 -3.096
H15 -1.661 0.088 -1.765
H16 -1.857 1.237 0.274
H17 0.679 -0.254 1.200
H18 1.516 1.899 2.192
H19 0.062 2.765 1.497
H20 -0.056 0.376 3.453

Bonds of each atom but hydrogen, with their lengths:
C1: C2 1.339, H10 1.081, H11 1.080
C2: C1 1.339, C3 1.501, C4 1.471
C3: C2 1.501, H12 1.090, H13 1.089, H14 1.092
C4: C2 1.471, C5 1.341, H15 1.086
C5: C4 1.341, C6 1.472, H16 1.083
C6: C5 1.472, C7 1.520, C8 1.504, H17 1.081
C7: C6 1.520, C8 1.488, H18 1.081, H19 1.079
C8: C6 1.504, C7 1.488, Cl9 1.754, H20 1.078
Cl9: C8 1.754

Double bonds: C1=C2, C4=C5

SMILES: C=C(C)/C=C\[C@H]1C[C@H]1Cl

atom x y z
C1 2.810 1.724 -1.592
C2 1.596 1.416 -0.779
O3 0.782 2.186 -0.365
O4 1.514 0.063 -0.541
C5 0.426 -0.315 0.195
N6 0.603 -0.386 1.504
C7 -0.459 -0.785 2.206
C8 -1.672 -1.108 1.612
C9 -1.682 -0.995 0.236
N10 -2.925 -1.340 -0.511
O11 -3.889 -1.650 0.175
O12 -2.890 -1.293 -1.721
N13 -0.664 -0.609 -0.498
H14 2.770 1.170 -2.527
H15 3.696 1.402 -1.051
H16 2.852 2.789 -1.784
H17 -0.330 -0.846 3.277
H18 -2.538 -1.425 2.166

Bonds of each atom but hydrogen, with their lengths:
C1: C2 1.493, H14 1.088, H15 1.087, H16 1.083
C2: C1 1.493, O3 1.195, O4 1.376
O3: C2 1.195
O4: C2 1.376, C5 1.367
C5: O4 1.367, N6 1.323, N13 1.325
N6: C5 1.323, C7 1.334
C7: N6 1.334, C8 1.389, H17 1.080
C8: C7 1.389, C9 1.381, H18 1.076
C9: C8 1.381, N10 1.491, N13 1.313
N10: C9 1.491, O11 1.223, O12 1.211
O11: N10 1.223
O12: N10 1.211
N13: C5 1.325, C9 1.313

Double bonds: C2=O3, N10=O11
Aromatic bonds: C5:N6, C5:N13, N6:C7, C7:C8, C8:C9, C9:N13

SMILES: CC(=O)Oc1nccc([N+](=O)[O-])n1